Computed isomers (gas phase, 298.15 K)

**C6H12N2O4 (±2 kJ/mol)**

isomer	ΔH relative to the lowest isomer listed (kJ/mol)
CC(=O)NCOC(=O)NCCO	0.0
CC(=O)NCNC(=O)OCCO	4.2
CC(=O)OCNC(=O)NCCO	8.5
COCNC(=O)NCOC(C)=O	36.3
CN(C)CNC(=O)OCC(=O)O	37.5
COC(=O)N[C@@H](C(=O)O)N(C)C	44.8

**C14H11N (±3 kJ/mol)**

isomer	ΔH relative to the lowest isomer listed (kJ/mol)
C#Cc1ccc(Cc2ccccc2)nc1	0.0
C#Cc1cc(Cc2ccccc2)ccn1	9.6

**C9H16FN (±2 kJ/mol)**

isomer	ΔH relative to the lowest isomer listed (kJ/mol)
F[C@@H]1CC[C@@H]2CCCC[C@H]2N1	0.0
F[C@@]12CCCC[C@H]1CCNC2	29.9
C=C[C@@H](F)N/C=C/C(C)(C)C	157.9
C=C[C@@H](N/C=C\F)C(C)(C)C	192.4
C=C[C@@H](CN)C[C@@H](C=C)CF	198.0
C=C[C@@H](F)C[C@H](C=C)N(C)C	238.4

**C9H10O (±0.8 kJ/mol)**

isomer	ΔH relative to the lowest isomer listed (kJ/mol)
C#C/C=C/C(=C)CC(C)=O	0.0
C#C/C=C\C(=C)CC(C)=O	6.6

**C5H8O4 (±0.8 kJ/mol)**

isomer	ΔH relative to the lowest isomer listed (kJ/mol)
O=C(/C=C/C(O)O)CO	0.0
O=C(/C=C\C(O)O)CO	5.0

**C9H11F3O (±1 kJ/mol)**

isomer	ΔH relative to the lowest isomer listed (kJ/mol)
FC(F)(F)[C@@H]1C=CCC[C@H]1[C@H]1CO1	0.0
FC(F)(F)[C@@H]1C=CCC[C@@H]1[C@@H]1CO1	2.7
FC(F)(F)[C@@H]1C=CCC[C@H]1[C@@H]1CO1	7.9
FC(F)(F)[C@@H]1C=CCC[C@@H]1[C@H]1CO1	9.0